**Geometry, computed (gas phase, Å, at the energy minimum)**

38
C11H18N6O3
H -0.379 -1.373 3.067
C 1.373 -1.326 0.668
H 3.084 -2.788 -1.502
N -1.311 1.128 3.565
H -0.269 -2.662 -2.705
N -1.226 2.794 -0.779
C 2.020 -2.976 -1.646
H -1.023 0.173 -0.330
H 0.850 4.030 0.977
H 1.660 -3.596 -0.813
C -0.880 1.943 2.545
H -1.874 -0.775 -2.433
N 0.088 2.799 2.586
H 1.171 1.273 -0.197
H 1.436 0.973 -1.918
C -0.542 0.457 -1.267
C -0.121 -1.916 -1.923
H -0.567 -2.320 -0.999
H 1.897 -3.548 -2.564
H 2.044 -2.104 1.028
O 0.428 -1.678 2.621
C 0.122 3.303 1.289
C -0.802 -0.618 -2.314
C 1.631 -0.760 -0.711
H 2.712 -0.602 -0.761
O -1.528 1.842 1.373
H -0.415 -0.283 -3.276
C -1.132 1.781 -1.721
O -1.524 1.984 -2.850
H -1.667 3.633 -1.120
N -1.888 -0.117 3.178
C 0.967 0.581 -1.013
N 1.315 -1.714 -1.779
N 0.408 -0.963 1.417
H -0.566 0.989 4.231
H -2.881 -0.061 3.361
C -0.837 2.720 0.542
H -1.772 -0.221 2.173
SMILES: CN1CC[C@H](C(=O)Nc2cnc(NN)o2)C[C@H]1/C=N/O